Bond dissociation enthalpy by substituent (computed, isolated molecules, 298.15 K, ±0.6 kcal/mol)

substituent: molecule; product; bond dissociation enthalpy (kcal/mol)
- carbamoyl: COC(=O)c1ccc2ccc(C(N)=O)cc2n1; COC(=O)c1ccc2ccc(C(N)=O)[c]c2n1 + [H]; 113.2
- tert-butyl: COC(=O)c1ccc2ccc(C(C)(C)C)cc2n1; COC(=O)c1ccc2ccc(C(C)(C)C)[c]c2n1 + [H]; 113.8
- dimethylamino: COC(=O)c1ccc2ccc(N(C)C)cc2n1; COC(=O)c1ccc2ccc(N(C)C)[c]c2n1 + [H]; 114.2
- acetyl: COC(=O)c1ccc2ccc(C(C)=O)cc2n1; COC(=O)c1ccc2ccc(C(C)=O)[c]c2n1 + [H]; 114.3
- isopropyl: COC(=O)c1ccc2ccc(C(C)C)cc2n1; COC(=O)c1ccc2ccc(C(C)C)[c]c2n1 + [H]; 114.7
- methylthio: COC(=O)c1ccc2ccc(SC)cc2n1; COC(=O)c1ccc2ccc(SC)[c]c2n1 + [H]; 114.7
- cyclopropyl: COC(=O)c1ccc2ccc(C3CC3)cc2n1; COC(=O)c1ccc2ccc(C3CC3)[c]c2n1 + [H]; 114.9
- aminomethyl: COC(=O)c1ccc2ccc(CN)cc2n1; COC(=O)c1ccc2ccc(CN)[c]c2n1 + [H]; 115.1
- H: COC(=O)c1ccc2ccccc2n1; COC(=O)c1ccc2ccc[c]c2n1 + [H]; 115.1
- vinyl: C=Cc1ccc2ccc(C(=O)OC)nc2c1; C=Cc1[c]c2nc(C(=O)OC)ccc2cc1 + [H]; 115.5
- methoxy: COC(=O)c1ccc2ccc(OC)cc2n1; COC(=O)c1ccc2ccc(OC)[c]c2n1 + [H]; 115.5
- amino: COC(=O)c1ccc2ccc(N)cc2n1; COC(=O)c1ccc2ccc(N)[c]c2n1 + [H]; 115.9
- carboxy: COC(=O)c1ccc2ccc(C(=O)O)cc2n1; COC(=O)c1ccc2ccc(C(=O)O)[c]c2n1 + [H]; 116.3
- bromo: COC(=O)c1ccc2ccc(Br)cc2n1; COC(=O)c1ccc2ccc(Br)[c]c2n1 + [H]; 116.4
- ethynyl: C#Cc1ccc2ccc(C(=O)OC)nc2c1; C#Cc1[c]c2nc(C(=O)OC)ccc2cc1 + [H]; 116.5
- trifluoromethyl: COC(=O)c1ccc2ccc(C(F)(F)F)cc2n1; COC(=O)c1ccc2ccc(C(F)(F)F)[c]c2n1 + [H]; 116.8
- chloro: COC(=O)c1ccc2ccc(Cl)cc2n1; COC(=O)c1ccc2ccc(Cl)[c]c2n1 + [H]; 116.9
- cyano: COC(=O)c1ccc2ccc(C#N)cc2n1; COC(=O)c1ccc2ccc(C#N)[c]c2n1 + [H]; 117.0
- acetoxy: COC(=O)c1ccc2ccc(OC(C)=O)cc2n1; COC(=O)c1ccc2ccc(OC(C)=O)[c]c2n1 + [H]; 117.3
- fluoro: COC(=O)c1ccc2ccc(F)cc2n1; COC(=O)c1ccc2ccc(F)[c]c2n1 + [H]; 117.9

- acetoxy: C#CCC(O)(C#N)COC(C)=O; C#CC[C](O)COC(C)=O + [C]#N; 109.2
- formyl: C#CCC(O)(C#N)CC=O; C#CC[C](O)CC=O + [C]#N; 110.8
- cyanomethyl: C#CCC(O)(C#N)CCC#N; C#CC[C](O)CCC#N + [C]#N; 111.3
- fluoromethyl: C#CCC(O)(C#N)CCF; C#CC[C](O)CCF + [C]#N; 111.9
- H: C#CCC(C)(O)C#N; C#CC[C](C)O + [C]#N; 112.4
- hydroxy: C#CCC(O)(C#N)CO; C#CC[C](O)CO + [C]#N; 113.0
- cyclobutyl: C#CCC(O)(C#N)CC1CCC1; C#CC[C](O)CC1CCC1 + [C]#N; 113.1